Bond strengths, computed (isolated molecules, 298.15 K, ±2 kJ/mol):

Clc1cc(Cc2ccccc2)no1:

bond: radicals formed, bond dissociation enthalpy (kJ/mol)
C-Cl: chlorine atom ([Cl]) + [c]1cc(Cc2ccccc2)no1, 415.6
C-C: Clc1c[c]no1 + benzyl radical ([CH2]c1ccccc1), 407.5
C-C: [CH2]c1cc(Cl)on1 + phenyl radical ([c]1ccccc1), 394.9
C-H: Clc1[c]c(Cc2ccccc2)no1 + hydrogen atom ([H]), 512.6
C-H: Clc1cc([CH]c2ccccc2)no1 + hydrogen atom ([H]), 348.9
C-H: Clc1cc(Cc2[c]cccc2)no1 + hydrogen atom ([H]), 471.5
C-H: Clc1cc(Cc2c[c]ccc2)no1 + hydrogen atom ([H]), 471.7
C-H: Clc1cc(Cc2cc[c]cc2)no1 + hydrogen atom ([H]), 473.0

Oc1ncc(Cl)cn1:

C-O: hydroxyl radical ([OH]) + Clc1cn[c]nc1, 494.5
C-Cl: Oc1nc[c]cn1 + chlorine atom ([Cl]), 407.8
O-H: [O]c1ncc(Cl)cn1 + hydrogen atom ([H]), 423.7
C-H: Oc1n[c]c(Cl)cn1 + hydrogen atom ([H]), 453.1

FCC#CCC(F)F:

C-F: fluorine atom ([F]) + [CH2]C#CCC(F)F, 409.5
C-C: [CH2]F + [C]#CCC(F)F, 517.1
C-C: [C]#CCF + [CH2]C(F)F, 529.2
C-C: [CH2]C#CCF + F[CH]F, 348.6
C-F: F[CH]CC#CCF + fluorine atom ([F]), 507.9
C-H: F[CH]C#CCC(F)F + hydrogen atom ([H]), 372.8
C-H: FCC#C[CH]C(F)F + hydrogen atom ([H]), 382.4
C-H: FCC#CC[C](F)F + hydrogen atom ([H]), 429.5

NC(=O)c1cccc(NCBr)c1:

C-N: amino radical ([NH2]) + O=[C]c1cccc(NCBr)c1, 412.9
C-C: N[C]=O + BrCNc1c[c]ccc1, 423.0
C-N: NC(=O)c1c[c]ccc1 + [NH]CBr, 436.8
C-N: [NH]c1cccc(C(N)=O)c1 + [CH2]Br, 322.6
C-Br: [CH2]Nc1cccc(C(N)=O)c1 + bromine atom ([Br]), 273.0
N-H: [NH]C(=O)c1cccc(NCBr)c1 + hydrogen atom ([H]), 463.9
C-H: NC(=O)c1[c]ccc(NCBr)c1 + hydrogen atom ([H]), 468.9
C-H: NC(=O)c1c[c]cc(NCBr)c1 + hydrogen atom ([H]), 472.7
C-H: NC(=O)c1cc[c]c(NCBr)c1 + hydrogen atom ([H]), 474.2
N-H: NC(=O)c1cccc([N]CBr)c1 + hydrogen atom ([H]), 385.4
C-H: NC(=O)c1cccc(N[CH]Br)c1 + hydrogen atom ([H]), 403.4
C-H: NC(=O)c1[c]c(NCBr)ccc1 + hydrogen atom ([H]), 465.2

CN(C)C(C)(N)O:

C-N: methyl radical ([CH3]) + C[N]C(C)(N)O, 331.7
C-N: C[N]C + C[C](N)O, 333.8
C-C: CN(C)[C](N)O + methyl radical ([CH3]), 358.2
C-N: C[C](O)N(C)C + amino radical ([NH2]), 368.6
C-O: C[C](N)N(C)C + hydroxyl radical ([OH]), 406.5
C-H: [CH2]N(C)C(C)(N)O + hydrogen atom ([H]), 389.1
C-H: [CH2]C(N)(O)N(C)C + hydrogen atom ([H]), 428.3
N-H: CN(C)C(C)([NH])O + hydrogen atom ([H]), 432.4
O-H: CN(C)C(C)(N)[O] + hydrogen atom ([H]), 442.7

CC#CCC(=N)OCCCO:

C-C: methyl radical ([CH3]) + [C]#CCC(=N)OCCCO, 529.8
C-C: [C]#CC + [CH2]C(=N)OCCCO, 499.3
C-C: [CH2]C#CC + N=[C]OCCCO, 353.7
C-O: CC#CC[C]=N + [O]CCCO, 436.7
C-O: CC#CCC(=N)[O] + [CH2]CCO, 364.4
C-C: [CH2]OC(=N)CC#CC + [CH2]CO, 392.3
C-C: [CH2]COC(=N)CC#CC + [CH2]O, 382.2
C-O: [CH2]CCOC(=N)CC#CC + hydroxyl radical ([OH]), 412.1
C-H: [CH2]C#CCC(=N)OCCCO + hydrogen atom ([H]), 383.6
C-H: CC#C[CH]C(=N)OCCCO + hydrogen atom ([H]), 354.4
N-H: CC#CCC(=[N])OCCCO + hydrogen atom ([H]), 431.5
C-H: CC#CCC(=N)O[CH]CCO + hydrogen atom ([H]), 417.8
C-H: CC#CCC(=N)OC[CH]CO + hydrogen atom ([H]), 416.7
C-H: CC#CCC(=N)OCC[CH]O + hydrogen atom ([H]), 398.9
O-H: CC#CCC(=N)OCCC[O] + hydrogen atom ([H]), 455.3

CC(=O)c1cc(F)on1:

C-C: methyl radical ([CH3]) + O=[C]c1cc(F)on1, 374.7
C-C: acetyl radical (C[C]=O) + Fc1c[c]no1, 423.4
C-F: CC(=O)c1c[c]on1 + fluorine atom ([F]), 541.4
C-H: [CH2]C(=O)c1cc(F)on1 + hydrogen atom ([H]), 400.9
C-H: CC(=O)c1[c]c(F)on1 + hydrogen atom ([H]), 521.1

CC(=O)OCC(C)COC(C)=O:

C-C: methyl radical ([CH3]) + CC(=O)OCC(C)CO[C]=O, 399.9
C-O: acetyl radical (C[C]=O) + CC(=O)OCC(C)C[O], 422.5
C-O: CC([O])=O + [CH2]C(C)COC(C)=O, 379.8
C-C: [CH2]OC(C)=O + C[CH]COC(C)=O, 377.6
C-C: CC(=O)OC[CH]COC(C)=O + methyl radical ([CH3]), 378.2
C-H: [CH2]C(=O)OCC(C)COC(C)=O + hydrogen atom ([H]), 415.8
C-H: CC(=O)O[CH]C(C)COC(C)=O + hydrogen atom ([H]), 413.0
C-H: C[C](COC(C)=O)COC(C)=O + hydrogen atom ([H]), 411.5
C-H: [CH2]C(COC(C)=O)COC(C)=O + hydrogen atom ([H]), 428.6